## Acidities, calculated (gas phase, 298.15 K, machine-learned potential, ±0.6 kcal/mol)

### COC(=O)CC=Cc1cccc(F)c1

ion formed: atom | deprotonation enthalpy (kcal/mol)
- COC(=O)[CH-]C=Cc1cccc(F)c1: C | 342.6

### CC#CC(O)(O)CCF

- CC#CC([O-])(O)CCF: O | 354.1

### O=C(C=CC(O)C(F)(F)F)c1ccncc1

- O=C(C=CC([O-])C(F)(F)F)c1ccncc1: O | 345.4